# Conformers, computed (gas phase, atoms numbered as in the SMILES, hydrogens last, machine-learned potential, ±0.1 kcal/mol)

## CS(=O)(=O)[C@@H](O)[C@@H](O)Cc1ccc(Cl)cc1

| conformer | shape | ΔE (kcal/mol) |
| --- | --- | --- |
| 1 | C1-S2-C5-O6 42°; S2-C5-O6-H21 91°; S2-C5-C7-O8 -75°; C5-C7-O8-H23 66°; C5-C7-C9-C10 169°; hydrogen bond O6-H···O8 2.07 Å; hydrogen bond O8-H···O3 2.05 Å | 0.00 |
| 2 | C1-S2-C5-O6 -61°; S2-C5-O6-H21 -58°; S2-C5-C7-O8 63°; C5-C7-O8-H23 -43°; C5-C7-C9-C10 -53°; hydrogen bond O8-H···O3 1.98 Å | 0.36 |
| 3 | C1-S2-C5-O6 -69°; S2-C5-O6-H21 -47°; S2-C5-C7-O8 -64°; C5-C7-O8-H23 -56°; C5-C7-C9-C10 68°; hydrogen bond O6-H···O3 2.25 Å | 0.64 |
| 4 | C1-S2-C5-O6 -67°; S2-C5-O6-H21 -48°; S2-C5-C7-O8 -63°; C5-C7-O8-H23 -57°; C5-C7-C9-C10 66°; hydrogen bond O6-H···O4 2.27 Å | 0.66 |
| 5 | C1-S2-C5-O6 -62°; S2-C5-O6-H21 -55°; S2-C5-C7-O8 64°; C5-C7-O8-H23 -46°; C5-C7-C9-C10 172°; hydrogen bond O8-H···O4 1.99 Å | 1.42 |

## O=C(NC(=O)c1ccccc1)N[C@@H]1CCc2n[nH]nc21

| conformer | shape | ΔE (kcal/mol) |
| --- | --- | --- |
| 1 | O1-C2-N3-C4 -178°; C2-N3-C4-O5 1°; N3-C4-C6-C7 24°; O1-C2-N12-C13 3°; C2-N12-C13-C14 -76°; hydrogen bond N12-H···O5 1.90 Å | 0.00 |
| 2 | O1-C2-N3-C4 180°; C2-N3-C4-O5 -3°; N3-C4-C6-C7 155°; O1-C2-N12-C13 2°; C2-N12-C13-C14 -77°; hydrogen bond N12-H···O5 1.90 Å | 0.03 |
| 3 | O1-C2-N3-C4 180°; C2-N3-C4-O5 -2°; N3-C4-C6-C7 -22°; O1-C2-N12-C13 1°; C2-N12-C13-C14 -76°; hydrogen bond N12-H···O5 1.91 Å | 0.17 |
| 4 | O1-C2-N3-C4 178°; C2-N3-C4-O5 -1°; N3-C4-C6-C7 -24°; O1-C2-N12-C13 -6°; C2-N12-C13-C14 56°; hydrogen bond N12-H···O5 1.88 Å | 0.39 |

## CC(=O)c1ccc2c(C(C)(C)C)c[nH]c2c1

| conformer | shape | ΔE (kcal/mol) |
| --- | --- | --- |
| 1 | C1-C2-C4-C5 0°; C7-C8-C9-C10 60° | 0.00 |
| 2 | C1-C2-C4-C5 180°; C7-C8-C9-C10 60° | 0.53 |
| 3 | C1-C2-C4-C5 0°; C7-C8-C9-C10 -1° | 2.80 |

## N#Cc1ccc([C@@H](O)[C@@H](O)CN)cc1

| conformer | shape | ΔE (kcal/mol) |
| --- | --- | --- |
| 1 | C5-C6-C7-O8 166°; C6-C7-O8-H18 169°; C6-C7-C9-O10 -178°; C7-C9-O10-H20 156°; C7-C9-C11-N12 -167°; hydrogen bond O8-H···O10 2.18 Å; hydrogen bond O10-H···N12 2.08 Å | 0.00 |
| 2 | C5-C6-C7-O8 167°; C6-C7-O8-H18 179°; C6-C7-C9-O10 179°; C7-C9-O10-H20 105°; C7-C9-C11-N12 -80°; hydrogen bond O10-H···N12 2.02 Å | 0.88 |
| 3 | C5-C6-C7-O8 -40°; C6-C7-O8-H18 92°; C6-C7-C9-O10 -75°; C7-C9-O10-H20 99°; C7-C9-C11-N12 -85°; hydrogen bond O8-H···O10 2.09 Å; hydrogen bond O10-H···N12 2.01 Å | 1.58 |
| 4 | C5-C6-C7-O8 -45°; C6-C7-O8-H18 89°; C6-C7-C9-O10 -72°; C7-C9-O10-H20 164°; C7-C9-C11-N12 -176°; hydrogen bond O8-H···O10 2.13 Å; hydrogen bond O10-H···N12 2.18 Å | 2.36 |
| 5 | C5-C6-C7-O8 147°; C6-C7-O8-H18 -50°; C6-C7-C9-O10 64°; C7-C9-O10-H20 87°; C7-C9-C11-N12 -67°; hydrogen bond O10-H···N12 2.18 Å | 2.81 |

## N#Cc1ccc([C@@H](O)[C@H](O)CN)cc1

| conformer | shape | ΔE (kcal/mol) |
| --- | --- | --- |
| 1 | C5-C6-C7-O8 169°; C6-C7-O8-H18 175°; C6-C7-C9-O10 -71°; C7-C9-O10-H20 -25°; C7-C9-C11-N12 61°; hydrogen bond O8-H···N12 1.93 Å; hydrogen bond O10-H···O8 2.16 Å | 0.00 |
| 2 | C5-C6-C7-O8 145°; C6-C7-O8-H18 166°; C6-C7-C9-O10 -173°; C7-C9-O10-H20 -160°; C7-C9-C11-N12 170°; hydrogen bond O8-H···O10 2.13 Å; hydrogen bond O10-H···N12 2.12 Å | 0.38 |
| 3 | C5-C6-C7-O8 146°; C6-C7-O8-H18 -70°; C6-C7-C9-O10 -179°; C7-C9-O10-H20 46°; C7-C9-C11-N12 56°; hydrogen bond O10-H···O8 2.19 Å | 0.87 |
| 4 | C5-C6-C7-O8 166°; C6-C7-O8-H18 86°; C6-C7-C9-O10 -74°; C7-C9-O10-H20 -156°; C7-C9-C11-N12 168°; hydrogen bond O8-H···O10 2.10 Å; hydrogen bond O10-H···N12 2.10 Å | 0.98 |

## NCc1cccc(C(=O)CC=O)c1

| conformer | shape | ΔE (kcal/mol) |
| --- | --- | --- |
| 1 | H14-N1-C2-C3 175°; N1-C2-C3-C4 -45°; C6-C7-C8-O9 8°; C7-C8-C10-C11 -82°; C8-C10-C11-O12 117° | 0.00 |
| 2 | H14-N1-C2-C3 66°; N1-C2-C3-C4 47°; C6-C7-C8-O9 172°; C7-C8-C10-C11 83°; C8-C10-C11-O12 -120° | 0.06 |
| 3 | H14-N1-C2-C3 174°; N1-C2-C3-C4 141°; C6-C7-C8-O9 -1°; C7-C8-C10-C11 177°; C8-C10-C11-O12 126° | 0.29 |
| 4 | H14-N1-C2-C3 -57°; N1-C2-C3-C4 90°; C6-C7-C8-O9 -170°; C7-C8-C10-C11 -83°; C8-C10-C11-O12 116° | 0.43 |